**Vibrations, calculated (gas phase, harmonic)**

**COCC[C@@H]([SiH3])OC(C)=O, C6H14O3Si**

Frequencies (harmonic, cm-1): 37, 44, 61, 83, 95, 126, 157, 200, 218, 247, 297, 302, 345, 396, 453, 555, 588, 614, 643, 678, 752, 859, 890, 927, 937, 960, 978, 993, 1021, 1036, 1070, 1074, 1127, 1174, 1188, 1196, 1246, 1257, 1274, 1322, 1354, 1385, 1409, 1428, 1473, 1480, 1481, 1488, 1500, 1511, 1530, 1797, 2231, 2264, 2276, 2989, 3001, 3029, 3051, 3059, 3066, 3069, 3099, 3140, 3141, 3181
Zero-point energy: 5.322 eV
Entropy at 298.15 K (vibrations below 60 cm^-1 counted as 60): 476.0 J/(mol K)
Rotational constants (GHz): 1.779, 0.631, 0.573

**CC(C)c1ccc(-c2ccccc2)[nH]1, C13H15N**

Frequencies (harmonic, cm-1): 26, 46, 83, 89, 136, 190, 229, 257, 276, 314, 352, 390, 409, 436, 483, 486, 518, 625, 640, 663, 695, 702, 706, 768, 790, 850, 854, 894, 921, 930, 944, 970, 984, 996, 1001, 1015, 1047, 1056, 1081, 1089, 1100, 1138, 1172, 1182, 1201, 1239, 1271, 1309, 1331, 1343, 1345, 1356, 1403, 1420, 1434, 1469, 1487, 1491, 1498, 1505, 1512, 1518, 1563, 1620, 1635, 1658, 3028, 3030, 3052, 3097, 3104, 3122, 3124, 3169, 3181, 3190, 3198, 3208, 3241, 3256, 3670
Zero-point energy: 6.745 eV
Entropy at 298.15 K (vibrations below 60 cm^-1 counted as 60): 468.9 J/(mol K)
Rotational constants (GHz): 1.694, 0.346, 0.310

**c1coc(C[SiH2]c2ccncc2)c1, C10H11NOSi**

Frequencies (harmonic, cm-1): 26, 47, 55, 87, 113, 192, 219, 304, 343, 371, 382, 479, 522, 608, 618, 675, 685, 696, 709, 734, 742, 761, 805, 815, 818, 875, 888, 900, 903, 944, 960, 985, 1004, 1005, 1028, 1090, 1097, 1106, 1135, 1154, 1175, 1195, 1236, 1246, 1258, 1275, 1350, 1419, 1432, 1441, 1522, 1551, 1576, 1631, 1638, 2242, 2262, 3038, 3104, 3166, 3167, 3182, 3185, 3259, 3270, 3294
Zero-point energy: 5.021 eV
Entropy at 298.15 K (vibrations below 60 cm^-1 counted as 60): 455.9 J/(mol K)
Rotational constants (GHz): 1.186, 0.516, 0.407

**OB(O)COCc1cccs1, C6H9BO3S**

Frequencies (harmonic, cm-1): 25, 28, 50, 108, 147, 184, 238, 328, 392, 406, 462, 490, 526, 572, 589, 656, 660, 687, 715, 765, 808, 845, 873, 916, 919, 956, 1024, 1032, 1065, 1071, 1099, 1131, 1202, 1239, 1254, 1287, 1321, 1383, 1404, 1424, 1470, 1481, 1488, 1496, 1581, 2993, 3009, 3034, 3098, 3207, 3226, 3254, 3814, 3861
Zero-point energy: 4.172 eV
Entropy at 298.15 K (vibrations below 60 cm^-1 counted as 60): 440.6 J/(mol K)
Rotational constants (GHz): 1.947, 0.454, 0.447

**COc1nccc(C(F)(F)F)n1, C6H5F3N2O**

Frequencies (harmonic, cm-1): 29, 113, 128, 141, 178, 231, 264, 329, 333, 411, 471, 512, 542, 578, 638, 678, 734, 769, 814, 861, 925, 1002, 1009, 1078, 1116, 1160, 1187, 1211, 1219, 1224, 1259, 1350, 1381, 1429, 1489, 1499, 1509, 1520, 1624, 1642, 3063, 3145, 3180, 3183, 3249
Zero-point energy: 3.125 eV
Entropy at 298.15 K (vibrations below 60 cm^-1 counted as 60): 417.1 J/(mol K)
Rotational constants (GHz): 1.586, 0.687, 0.525